Bond dissociation enthalpies, calculated (gas phase, 298.15 K, some bonds left out, from a machine-learned potential, ±0.5 kcal/mol)

Cc1ccc(O)c(O)c1

bond: radicals formed | bond dissociation enthalpy (kcal/mol)
- C-H: Cc1[c]cc(O)c(O)c1 + [H] | 113.5
- C-H: Cc1[c]c(O)c(O)cc1 + [H] | 113.2
- C-H: Cc1c[c]c(O)c(O)c1 + [H] | 113.1
- C-O: Cc1c[c]c(O)cc1 + [OH] | 112.4
- C-O: Cc1cc[c]c(O)c1 + [OH] | 112.3
- C-C: [CH3] + Oc1c[c]ccc1O | 103.6
- C-H: [CH2]c1ccc(O)c(O)c1 + [H] | 88.7
- O-H: Cc1ccc(O)c([O])c1 + [H] | 78.3
- O-H: Cc1ccc([O])c(O)c1 + [H] | 77.7

Cc1cccc(NN)c1

- C-H: Cc1[c]ccc(NN)c1 + [H] | 113.5
- C-H: Cc1cc[c]c(NN)c1 + [H] | 113.0
- C-H: Cc1[c]c(NN)ccc1 + [H] | 112.6
- C-H: Cc1c[c]cc(NN)c1 + [H] | 112.3
- C-C: [CH3] + NNc1c[c]ccc1 | 103.0
- C-H: [CH2]c1cccc(NN)c1 + [H] | 89.4
- C-N: Cc1c[c]ccc1 + [NH]N | 83.9
- N-H: Cc1cccc(N[NH])c1 + [H] | 79.9
- N-H: Cc1cccc([N]N)c1 + [H] | 75.7
- N-N: Cc1cccc([NH])c1 + [NH2] | 53.8

Cc1ccccc1NN

- C-H: Cc1c[c]ccc1NN + [H] | 113.6
- C-H: Cc1cc[c]cc1NN + [H] | 112.6
- C-H: Cc1[c]cccc1NN + [H] | 112.3
- C-H: Cc1ccc[c]c1NN + [H] | 112.3
- C-C: [CH3] + NNc1[c]cccc1 | 103.5
- C-H: [CH2]c1ccccc1NN + [H] | 89.5
- C-N: Cc1[c]cccc1 + [NH]N | 84.2
- N-H: Cc1ccccc1N[NH] + [H] | 80.2
- N-H: Cc1ccccc1[N]N + [H] | 75.6
- N-N: Cc1ccccc1[NH] + [NH2] | 53.1

Cc1ccnc(NN)n1

- C-H: Cc1[c]cnc(NN)n1 + [H] | 115.6
- C-H: Cc1c[c]nc(NN)n1 + [H] | 106.5
- C-C: [CH3] + NNc1n[c]ccn1 | 100.0
- C-H: [CH2]c1ccnc(NN)n1 + [H] | 92.1
- N-H: Cc1ccnc(N[NH])n1 + [H] | 81.1
- N-H: Cc1ccnc([N]N)n1 + [H] | 79.9
- N-N: Cc1ccnc([NH])n1 + [NH2] | 67.2